## Conformers of O=C(C[C@H]1CO1)[C@H](O)c1ccncc1 (calculated, gas phase, atoms numbered as in the SMILES, hydrogens last, ±0.4 kJ/mol)

conformer	shape	energy above the lowest (kJ/mol)
1	O1-C2-C3-C4 -105°; C2-C3-C4-C5 -145°; O1-C2-C7-O8 2°; C2-C7-O8-H21 1°; C2-C7-C9-C10 -94°; hydrogen bond O8-H···O1 1.96 Å	0.0
2	O1-C2-C3-C4 85°; C2-C3-C4-C5 -35°; O1-C2-C7-O8 -148°; C2-C7-O8-H21 49°; C2-C7-C9-C10 -67°; hydrogen bond O8-H···O6 1.95 Å	1.2
3	O1-C2-C3-C4 64°; C2-C3-C4-C5 98°; O1-C2-C7-O8 0°; C2-C7-O8-H21 3°; C2-C7-C9-C10 74°; hydrogen bond O8-H···O1 1.97 Å	1.7
4	O1-C2-C3-C4 -118°; C2-C3-C4-C5 -148°; O1-C2-C7-O8 -151°; C2-C7-O8-H21 -67°; C2-C7-C9-C10 -44°; hydrogen bond O8-H···O6 1.91 Å	5.2